Bond lengths and angles (computed, gas phase, atoms numbered as in the SMILES, hydrogens last)

COCc1cnccc1C[C@](O)(/C=C(\N)OC)OC(F)(F)F:

bond	length (Å)
C1-O2	1.413
O2-C3	1.414
C3-C4	1.507
C4:C5	1.393
C5:N6	1.334
N6:C7	1.334
C7:C8	1.389
C8:C9	1.392
C9-C10	1.505
C10-C11	1.532
C11-O12	1.374
C11-C13	1.500
C13=C14	1.340
C14-N15	1.407
C14-O16	1.351
O16-C17	1.421
C11-O18	1.482
O18-C19	1.328
C19-F20	1.341
C19-F21	1.348
C19-F22	1.325
C9:C4	1.401

angle	value (degrees)
C1-O2-C3	112.4
O2-C3-C4	113.4
C3-C4-C5	119.1
C3-C4-C9	122.8
C5-C4-C9	118.1
C4-C5-N6	125.0
C5-N6-C7	116.1
N6-C7-C8	123.7
C7-C8-C9	119.8
C8-C9-C10	120.5
C8-C9-C4	117.2
C10-C9-C4	122.4
C9-C10-C11	112.4
C10-C11-O12	108.8

COCc1cnno1:

bond	length (Å)
C1-O2	1.412
O2-C3	1.402
C3-C4	1.484
C4:C5	1.353
C5:N6	1.377
N6:N7	1.249
N7:O8	1.449
O8:C4	1.329

angle	value (degrees)
C1-O2-C3	111.3
O2-C3-C4	107.7
C3-C4-C5	132.8
C3-C4-O8	118.0
C5-C4-O8	109.2
C4-C5-N6	106.5
C5-N6-N7	111.1
N6-N7-O8	107.6
N7-O8-C4	105.6

COCc1nccc(Cl)c1OC(F)(F)F:

bond	length (Å)
C1-O2	1.414
O2-C3	1.412
C3-C4	1.510
C4:N5	1.335
N5:C6	1.335
C6:C7	1.385
C7:C8	1.389
C8-Cl9	1.714
C8:C10	1.390
C10-O11	1.387
O11-C12	1.355
C12-F13	1.329
C12-F14	1.315
C12-F15	1.335
C10:C4	1.398

angle	value (degrees)
C1-O2-C3	112.6
O2-C3-C4	111.6
C3-C4-N5	116.7
C3-C4-C10	121.5
N5-C4-C10	121.7
C4-N5-C6	118.4
N5-C6-C7	123.8
C6-C7-C8	118.1
C7-C8-Cl9	120.0
C7-C8-C10	118.5
Cl9-C8-C10	121.4
C8-C10-O11	120.3
C8-C10-C4	119.4
O11-C10-C4	120.0

COCc1nn[nH]n1:

bond	length (Å)
C1-O2	1.415
O2-C3	1.409
C3-C4	1.493
C4:N5	1.356
N5:N6	1.308
N6:N7	1.319
N7:N8	1.320
N8:C4	1.328

angle	value (degrees)
C1-O2-C3	112.7
O2-C3-C4	112.8
C3-C4-N5	124.1
C3-C4-N8	123.9
N5-C4-N8	112.0
C4-N5-N6	106.5
N5-N6-N7	105.4
N6-N7-N8	115.1
N7-N8-C4	101.0

COCc1nsc([C@](Br)(NN)Sc2ccccc2)n1:

bond	length (Å)
C1-O2	1.414
O2-C3	1.410
C3-C4	1.500
C4:N5	1.315
N5:S6	1.646
S6:C7	1.714
C7-C8	1.498
C8-Br9	2.052
C8-N10	1.395
N10-N11	1.412
C8-S12	1.820
S12-C13	1.775
C13:C14	1.395
C14:C15	1.390
C15:C16	1.391
C16:C17	1.392
C17:C18	1.389
C7:N19	1.306
N19:C4	1.369
C18:C13	1.394

angle	value (degrees)
C1-O2-C3	112.2
O2-C3-C4	112.0
C3-C4-N5	121.4
C3-C4-N19	119.7
N5-C4-N19	118.9
C4-N5-S6	108.2
N5-S6-C7	92.2
S6-C7-C8	125.1
S6-C7-N19	112.1
C8-C7-N19	122.4
C7-C8-Br9	106.1
C7-C8-N10	112.7
C7-C8-S12	111.7
Br9-C8-N10	112.4

COCc1sc(N(O)CN[C@H]2CCC[C@@H]2C(C)C)c(F)c1P(C)C:

bond	length (Å)
C1-O2	1.413
O2-C3	1.415
C3-C4	1.499
C4:S5	1.727
S5:C6	1.723
C6-N7	1.402
N7-O8	1.433
N7-C9	1.489
C9-N10	1.430
N10-C11	1.454
C11-C12	1.522
C12-C13	1.530
C13-C14	1.547
C14-C15	1.544
C15-C16	1.533
C16-C17	1.526
C16-C18	1.525
C6:C19	1.363
C19-F20	1.352
C19:C21	1.427
C21-P22	1.823
P22-C23	1.839
P22-C24	1.838
C21:C4	1.373
C15-C11	1.529

angle	value (degrees)
C1-O2-C3	112.2
O2-C3-C4	112.9
C3-C4-S5	118.3
C3-C4-C21	129.2
S5-C4-C21	112.4
C4-S5-C6	92.2
S5-C6-N7	121.3
S5-C6-C19	109.7
N7-C6-C19	128.9
C6-N7-O8	108.1
C6-N7-C9	115.6
O8-N7-C9	109.5
N7-C9-N10	118.8
C9-N10-C11	117.2